**Calculated acidities (isolated molecules, 298.15 K, machine-learned potential, ±0.02 eV)**

**OCc1ccnc(O)n1**

ion formed,atom,deprotonation enthalpy (eV)
[O-]c1nccc(CO)n1,O,14.572
[O-]Cc1ccnc(O)n1,O,15.728

**CC(=O)c1cc(Br)[nH]n1**

ion formed,atom,deprotonation enthalpy (eV)
CC(=O)c1cc(Br)[n-]n1,N,14.359
[CH2-]C(=O)c1cc(Br)[nH]n1,C,15.755